# Computed bond lengths and angles (gas phase, atoms numbered as in the SMILES, hydrogens last)

## FC(F)/C=C/[C@H]1C[C@@H]1c1ccncc1

bond: length (Å)
- F1-C2: 1.365
- C2-F3: 1.356
- C2-C4: 1.490
- C4=C5: 1.332
- C5-C6: 1.477
- C6-C7: 1.492
- C7-C8: 1.507
- C8-C9: 1.478
- C9:C10: 1.395
- C10:C11: 1.388
- C11:N12: 1.336
- N12:C13: 1.335
- C13:C14: 1.389
- C8-C6: 1.524
- C14:C9: 1.393

angle: value (degrees)
- F1-C2-F3: 107.1
- F1-C2-C4: 109.6
- F3-C2-C4: 111.7
- C2-C4-C5: 123.2
- C4-C5-C6: 125.2
- C5-C6-C7: 122.4
- C5-C6-C8: 118.4
- C7-C6-C8: 60.0
- C6-C7-C8: 61.1
- C7-C8-C9: 121.2
- C7-C8-C6: 59.0
- C9-C8-C6: 120.2
- C8-C9-C10: 122.9
- C8-C9-C14: 120.3

## CNc1cc2nc(CCCn3nnnc3C=O)cnc2cn1

bond: length (Å)
- C1-N2: 1.439
- N2-C3: 1.360
- C3:C4: 1.387
- C4:C5: 1.402
- C5:N6: 1.367
- N6:C7: 1.312
- C7-C8: 1.509
- C8-C9: 1.526
- C9-C10: 1.523
- C10-N11: 1.458
- N11:N12: 1.338
- N12:N13: 1.299
- N13:N14: 1.347
- N14:C15: 1.320
- C15-C16: 1.469
- C16=O17: 1.209
- C7:C18: 1.427
- C18:N19: 1.309
- N19:C20: 1.356
- C20:C21: 1.415
- C21:N22: 1.308
- N22:C3: 1.367
- C20:C5: 1.409
- C15:N11: 1.342

angle: value (degrees)
- C1-N2-C3: 122.5
- N2-C3-C4: 122.9
- N2-C3-N22: 113.9
- C4-C3-N22: 123.2
- C3-C4-C5: 118.2
- C4-C5-N6: 120.4
- C4-C5-C20: 119.0
- N6-C5-C20: 120.7
- C5-N6-C7: 116.5
- N6-C7-C8: 118.6
- N6-C7-C18: 121.9
- C8-C7-C18: 119.4
- C7-C8-C9: 114.5
- C8-C9-C10: 113.7

## C=C[C@H](O/C=C\C#N)c1ccccc1

bond: length (Å)
- C1=C2: 1.330
- C2-C3: 1.498
- C3-O4: 1.432
- O4-C5: 1.339
- C5=C6: 1.340
- C6-C7: 1.424
- C7#N8: 1.159
- C3-C9: 1.512
- C9:C10: 1.390
- C10:C11: 1.393
- C11:C12: 1.389
- C12:C13: 1.393
- C13:C14: 1.388
- C14:C9: 1.395

angle: value (degrees)
- C1-C2-C3: 125.0
- C2-C3-O4: 107.7
- C2-C3-C9: 111.7
- O4-C3-C9: 111.2
- C3-O4-C5: 115.4
- O4-C5-C6: 121.6
- C5-C6-C7: 121.7
- C6-C7-N8: 179.5
- C3-C9-C10: 120.5
- C3-C9-C14: 119.9
- C10-C9-C14: 119.6
- C9-C10-C11: 120.3
- C10-C11-C12: 119.9
- C11-C12-C13: 119.9

## CC(C)c1coc(CO)n1

bond: length (Å)
- C1-C2: 1.527
- C2-C3: 1.527
- C2-C4: 1.493
- C4:C5: 1.349
- C5:O6: 1.377
- O6:C7: 1.344
- C7-C8: 1.490
- C8-O9: 1.405
- C7:N10: 1.289
- N10:C4: 1.400

angle: value (degrees)
- C1-C2-C3: 110.8
- C1-C2-C4: 110.5
- C3-C2-C4: 110.5
- C2-C4-C5: 130.4
- C2-C4-N10: 121.6
- C5-C4-N10: 108.0
- C4-C5-O6: 108.6
- C5-O6-C7: 103.9
- O6-C7-C8: 119.3
- O6-C7-N10: 114.9
- C8-C7-N10: 125.8
- C7-C8-O9: 110.4
- C7-N10-C4: 104.6